**Molecules in contact (calculated, gas phase, best geometry found, against the relaxed molecules far apart, ±0.4 kJ/mol)**

pair,interaction energy (kJ/mol),closest contact
CCC(N)=S with dimethyl ether (COC),-35,H···O 1.87 Å
O=CC[C@@H](O)[SiH3] with formaldehyde (C=O),-8,H···O 1.92 Å
hydrosulfide ([SH-]) with methanol (CO),-67,S···H 2.19 Å